Computed conformers (isolated molecules, atoms numbered as in the SMILES, hydrogens last, from a machine-learned potential, ±0.1 kcal/mol):

N[C@](F)(Cl)n1c(S/C=N/O/C=N\O)nnc1C(=O)O

conformer,shape,ΔE (kcal/mol)
1,H20-N1-C2-F3 57°; N1-C2-N5-C6 -138°; N5-C6-S7-C8 -169°; C6-S7-C8-N9 -153°; C8-N9-O10-C11 -179°; hydrogen bond N1-H···O18 1.85 Å; hydrogen bond O19-H···N15 2.02 Å,0.00
2,H20-N1-C2-F3 59°; N1-C2-N5-C6 -116°; N5-C6-S7-C8 -177°; C6-S7-C8-N9 -155°; C8-N9-O10-C11 -178°; hydrogen bond N1-H···O18 1.96 Å,3.16
3,H20-N1-C2-F3 67°; N1-C2-N5-C6 96°; N5-C6-S7-C8 -166°; C6-S7-C8-N9 -177°; C8-N9-O10-C11 178°; hydrogen bond N1-H···O18 2.17 Å,4.93
4,H20-N1-C2-F3 -45°; N1-C2-N5-C6 27°; N5-C6-S7-C8 164°; C6-S7-C8-N9 155°; C8-N9-O10-C11 178°,5.03

N[C@](F)(Cl)n1c(S/C=N\O/C=N/O)nnc1C(=O)O

conformer,shape,ΔE (kcal/mol)
1,H20-N1-C2-F3 -179°; N1-C2-N5-C6 -115°; N5-C6-S7-C8 175°; C6-S7-C8-N9 179°; C8-N9-O10-C11 -179°; hydrogen bond N1-H···O18 1.97 Å,0.00
2,H20-N1-C2-F3 176°; N1-C2-N5-C6 -137°; N5-C6-S7-C8 -175°; C6-S7-C8-N9 -180°; C8-N9-O10-C11 -173°; hydrogen bond N1-H···O18 1.94 Å; hydrogen bond O19-H···N15 2.02 Å,0.04
3,H20-N1-C2-F3 51°; N1-C2-N5-C6 -143°; N5-C6-S7-C8 -170°; C6-S7-C8-N9 180°; C8-N9-O10-C11 -167°; hydrogen bond N1-H···O18 1.88 Å,2.48

COC(=O)[C@H](Oc1cccc(NN)c1)C1CCC1

conformer,shape,ΔE (kcal/mol)
1,C1-O2-C3-O4 2°; O2-C3-C5-O6 33°; C3-C5-O6-C7 66°; C5-O6-C7-C8 2°; C10-C11-N12-N13 27°,0.00
2,C1-O2-C3-O4 2°; O2-C3-C5-O6 28°; C3-C5-O6-C7 66°; C5-O6-C7-C8 3°; C10-C11-N12-N13 161°,0.68
3,C1-O2-C3-O4 1°; O2-C3-C5-O6 -157°; C3-C5-O6-C7 69°; C5-O6-C7-C8 4°; C10-C11-N12-N13 -26°,0.85
4,C1-O2-C3-O4 1°; O2-C3-C5-O6 -156°; C3-C5-O6-C7 70°; C5-O6-C7-C8 1°; C10-C11-N12-N13 162°,1.30
5,C1-O2-C3-O4 1°; O2-C3-C5-O6 -161°; C3-C5-O6-C7 77°; C5-O6-C7-C8 -106°; C10-C11-N12-N13 25°,2.18

C[Si](C)(C)C(=S)CS(C)(=O)=O

conformer,shape,ΔE (kcal/mol)
1,C1-Si2-C5-S6 171°; Si2-C5-C7-S8 -81°; C5-C7-S8-C9 -72°,0.00
2,C1-Si2-C5-S6 114°; Si2-C5-C7-S8 97°; C5-C7-S8-C9 72°,2.35
3,C1-Si2-C5-S6 -78°; Si2-C5-C7-S8 -77°; C5-C7-S8-C9 -177°,2.38

CC(=O)Nc1cc(CO)ccc1F

conformer,shape,ΔE (kcal/mol)
1,C1-C2-N4-C5 177°; C2-N4-C5-C6 3°; C6-C7-C8-O9 -116°; C7-C8-O9-H21 57°,0.00
2,C1-C2-N4-C5 178°; C2-N4-C5-C6 0°; C6-C7-C8-O9 -179°; C7-C8-O9-H21 -179°,0.56
3,C1-C2-N4-C5 -4°; C2-N4-C5-C6 43°; C6-C7-C8-O9 -22°; C7-C8-O9-H21 175°,4.09
4,C1-C2-N4-C5 1°; C2-N4-C5-C6 -3°; C6-C7-C8-O9 -43°; C7-C8-O9-H21 -60°,4.22
5,C1-C2-N4-C5 177°; C2-N4-C5-C6 -120°; C6-C7-C8-O9 50°; C7-C8-O9-H21 55°,4.24

Clc1csc(Cc2ccccc2)n1

conformer,shape,ΔE (kcal/mol)
1,S4-C5-C6-C7 -83°; C5-C6-C7-C8 118°,0.00
2,S4-C5-C6-C7 -81°; C5-C6-C7-C8 -70°,0.06